Relaxed molecules, calculated positions (Å). Atoms in the order of the SMILES, hydrogens last

atom x y z
N1 2.387 -0.763 -2.767
C2 1.622 -0.416 -1.973
C3 0.623 0.020 -0.997
C4 -0.652 0.446 -1.754
O5 -1.756 0.128 -1.421
C6 0.354 -1.029 0.041
C7 -0.167 -0.795 1.248
C8 -0.511 0.552 1.741
O9 -0.353 1.593 1.148
O10 -1.032 0.496 2.978
H11 0.977 0.941 -0.527
H12 -0.460 1.090 -2.626
H13 0.565 -2.051 -0.242
H14 -0.360 -1.617 1.922
H15 -1.237 1.406 3.230

SMILES: N#C[C@@H](C=O)/C=C\C(=O)O

---

atom x y z
C1 1.894 -0.944 0.367
S2 0.526 -0.322 1.370
C3 -0.532 0.385 0.144
C4 -1.909 -0.203 0.059
C5 -0.184 1.400 -0.653
Cl6 1.328 2.218 -0.606
H7 1.524 -1.624 -0.395
H8 2.455 -0.133 -0.086
H9 2.536 -1.490 1.055
H10 -2.533 0.351 -0.641
H11 -1.859 -1.246 -0.254
H12 -2.386 -0.183 1.039
H13 -0.857 1.789 -1.402

SMILES: CS/C(C)=C\Cl

---

atom x y z
C1 -1.365 1.866 -2.925
C2 -1.217 1.332 -1.527
O3 -0.446 1.813 -0.726
C4 -2.105 0.154 -1.165
C5 -1.805 -0.338 0.229
O6 -2.531 -0.124 1.170
N7 -0.636 -1.112 0.310
C8 0.285 -0.686 1.082
C9 1.532 -1.418 1.291
C10 2.797 -0.599 1.429
C11 2.215 -1.257 2.631
H12 -0.729 2.734 -3.059
H13 -1.094 1.092 -3.643
H14 -2.405 2.132 -3.114
H15 -3.146 0.471 -1.218
H16 -1.949 -0.642 -1.895
H17 0.181 0.267 1.606
H18 1.599 -2.374 0.796
H19 2.699 0.472 1.338
H20 3.692 -1.018 0.996
H21 1.722 -0.635 3.363
H22 2.707 -2.130 3.028

SMILES: CC(=O)CC(=O)/N=C/C1CC1